## Electron affinities of radicals, calculated (gas phase, 298.15 K, machine-learned potential, ±1.9 kJ/mol)

radical	anion	electron affinity (kJ/mol)
COC1=C[N]C(Cl)=N1	COc1c[n-]c(Cl)n1	235